Isomers (calculated, isolated molecules, 298.15 K, from a machine-learned potential, ±0.01 eV)

C6H8O4

isomer	ΔH relative to the lowest isomer listed (eV)
COC(=O)[C@H]1O[C@@H]1[C@@H]1CO1	0.000
COC(=O)[C@H]1O[C@@H]1[C@H]1CO1	0.026
COC(=O)[C@H]1O[C@H]1[C@@H]1CO1	0.036
COC(=O)[C@H]1O[C@H]1[C@H]1CO1	0.051

C11H7F3N2O2

isomer	ΔH relative to the lowest isomer listed (eV)
N#Cc1ccc(/C=N/OC(=O)CC(F)(F)F)cc1	0.000
N#Cc1ccc(/C=N\OC(=O)CC(F)(F)F)cc1	0.101